Calculated enthalpies of isomers (gas phase, 298.15 K)

C9H12N2O2S (±1 kJ/mol)

isomer,ΔH relative to the lowest isomer listed (kJ/mol)
O=S(=O)(c1ncc[nH]1)[C@H]1C[C@H]2C[C@H]2C1,7.5
O=S(=O)(c1ncc[nH]1)[C@@H]1C[C@H]2C[C@H]2C1,0.0

C19H30O2S (±4 kJ/mol)

isomer,ΔH relative to the lowest isomer listed (kJ/mol)
CCC[C@@](C)(SC)[C@@H]1CCC[C@@]1(OC)OCc1ccccc1,57.6
O=C(O[C@@H]1CCC[C@@H]2CCCC[C@@H]2S1)[C@@H]1C[C@H]2CCCC[C@H]21,0.0

C16H21NS (±1.2 kJ/mol)

isomer,ΔH relative to the lowest isomer listed (kJ/mol)
CC(C)[C@@H]1CC[C@@H](C#Cc2cccnc2)CCS1,3.4
CC(C)[C@@H]1CC[C@H](C#Cc2cccnc2)CCS1,0.0

C7H7BN2O3 (±2 kJ/mol)

isomer,ΔH relative to the lowest isomer listed (kJ/mol)
OB(O)c1cc(-c2ccco2)n[nH]1,0.0
N#Cc1ccc(NO)c(B(O)O)c1,71.0

C14H16O2 (±1.1 kJ/mol)

isomer,ΔH relative to the lowest isomer listed (kJ/mol)
C=C[C@@H](O/C=C/CC(C)=O)c1ccccc1,0.0
C=C[C@@H](O/C=C\CC(C)=O)c1ccccc1,0.1

C13H22N2O2S (±1.2 kJ/mol)

isomer,ΔH relative to the lowest isomer listed (kJ/mol)
CCO[C@@H]1C[C@@H](N)[C@H](C(N)=O)[C@H]2[C@@H]3CCS[C@H]3[C@H]21,73.5
CCO[C@@H]1C[C@@H](N)[C@H](C(N)=O)[C@H]2[C@@H]3CCS[C@@H]3[C@@H]21,3.6
CCO[C@@H]1C[C@H](N)[C@@H](C(N)=O)[C@@H]2[C@@H]3CCS[C@@H]3[C@@H]21,0.0